Calculated positions (Å), relaxed molecules. Atoms in the order of the SMILES, hydrogens last

CN(C)C(=O)C(N)=O:

atom x y z
C1 -1.429 0.778 -0.638
N2 -0.489 0.405 0.408
C3 -0.750 0.995 1.708
C4 0.622 -0.338 0.267
O5 1.457 -0.482 1.157
C6 0.849 -1.100 -1.054
N7 2.136 -1.486 -1.156
O8 -0.015 -1.345 -1.874
H9 -1.626 1.845 -0.548
H10 -2.368 0.237 -0.516
H11 -1.029 0.558 -1.616
H12 -0.154 0.487 2.458
H13 -0.495 2.056 1.707
H14 -1.810 0.890 1.936
H15 2.714 -1.386 -0.340
H16 2.387 -2.111 -1.898

C[Si](C)(C)C(=O)CCC(=O)c1ccccc1:

atom x y z
C1 -2.804 1.094 1.334
Si2 -2.427 1.654 -0.398
C3 -1.332 3.164 -0.412
C4 -3.998 1.968 -1.356
C5 -1.557 0.174 -1.260
O6 -2.100 -0.920 -1.199
C7 -0.225 0.287 -1.994
C8 0.753 -0.756 -1.477
C9 1.077 -0.509 -0.020
O10 0.506 0.374 0.596
C11 2.103 -1.361 0.647
C12 2.461 -1.062 1.963
C13 3.411 -1.829 2.620
C14 4.008 -2.907 1.968
C15 3.651 -3.213 0.660
C16 2.703 -2.441 -0.002
H17 -3.371 0.163 1.307
H18 -1.882 0.916 1.886
H19 -3.393 1.838 1.871
H20 -1.824 3.998 0.090
H21 -1.093 3.485 -1.427
H22 -0.397 2.957 0.112
H23 -3.788 2.283 -2.378
H24 -4.606 1.062 -1.399
H25 -4.592 2.752 -0.881
H26 -0.422 0.111 -3.054
H27 0.188 1.289 -1.882
H28 1.678 -0.761 -2.056
H29 0.312 -1.751 -1.567
H30 1.983 -0.224 2.450
H31 3.688 -1.592 3.637
H32 4.747 -3.505 2.480
H33 4.110 -4.051 0.155
H34 2.430 -2.688 -1.017

C[S@](=O)[C@@H]1C=C[C@@H]([Si](C)(C)C)C=C1:

atom x y z
C1 0.151 3.581 -1.855
S2 -1.411 3.532 -0.974
O3 -1.301 4.506 0.141
C4 -1.219 1.856 -0.217
C5 0.016 1.796 0.617
C6 0.909 0.809 0.508
C7 0.730 -0.375 -0.387
Si8 0.375 -1.927 0.663
C9 -1.214 -1.663 1.600
C10 0.232 -3.396 -0.482
C11 1.799 -2.177 1.846
C12 -0.371 -0.172 -1.374
C13 -1.274 0.810 -1.283
H14 0.183 2.768 -2.578
H15 0.964 3.496 -1.138
H16 0.185 4.542 -2.361
H17 -2.116 1.830 0.411
H18 0.174 2.617 1.304
H19 1.798 0.832 1.128
H20 1.668 -0.595 -0.912
H21 -2.048 -1.499 0.917
H22 -1.138 -0.795 2.255
H23 -1.449 -2.532 2.217
H24 0.130 -4.318 0.093
H25 -0.638 -3.313 -1.132
H26 1.117 -3.496 -1.112
H27 1.673 -3.106 2.406
H28 2.751 -2.237 1.316
H29 1.864 -1.363 2.567
H30 -0.462 -0.893 -2.178
H31 -2.077 0.877 -2.006